Tautomeric equilibria (calculated, gas phase, 298.15 K, from a machine-learned potential, ±0.03 eV)

tautomer A: tautomer B, ΔH (A to B) (eV), ΔG (A to B) (eV)
CN(C)c1nc2ccc(S)cc2[nH]1: CN(C)C1=NC2=CCC(S)=CC2=N1, 0.878, 0.881
CN(C)c1nc2ccc(S)cc2[nH]1: CN(C)C1=NC2=CCC(=S)CC2=N1, 1.217, 1.231
CN(C)c1nc2ccc(S)cc2[nH]1: CN(C)C1=NC2=CC=C(S)CC2=N1, 0.963, 0.950
CN(C)c1nc2ccc(S)cc2[nH]1: CN(C)c1nc2c([nH]1)C=CC(=S)C2, 0.921, 0.943
CN(C)c1nc2ccc([N+](=O)[O-])cc2[nH]1: CN(C)c1nc2cc([N+](=O)[O-])ccc2[nH]1, 0.025, 0.028
COC(=O)c1ccc2nc(Br)[nH]c2c1: COC(=O)c1ccc2[nH]c(Br)nc2c1, 0.004, -0.002
COC(=O)c1ccc2nc(Br)[nH]c2c1: COC(O)=c1ccc2c(c1)N=C(Br)N=2, 1.725, 1.719
COC(=O)c1ccc2nc(Br)[nH]c2c1: COC(=O)C1C=CC2=NC(Br)=NC2=C1, 1.544, 1.528
COC(=O)c1ccc2nc(C#N)[nH]c2c1: COC(=O)C1C=CC2=NC(C#N)=NC2=C1, 1.586, 1.569
COC(=O)c1ccc2nc(C#N)[nH]c2c1: COC(O)=c1ccc2c(c1)N=C(C#N)N=2, 1.683, 1.678
COC(=O)c1ccc2nc(C#N)[nH]c2c1: COC(=O)c1ccc2[nH]c(C#N)nc2c1, -0.002, -0.008
COC(=O)c1ccc2nc(C(=O)OC)[nH]c2c1: COC(=O)C1=Nc2cc(=C(O)OC)ccc2=N1, 2.000, 1.987
COC(=O)c1ccc2nc(C(=O)OC)[nH]c2c1: COC(=O)c1ccc2c(c1)=NC(C(=O)OC)N=2, 1.559, 1.541
COC(=O)c1ccc2nc(C(=O)OC)[nH]c2c1: COC(=O)c1ccc2c(c1)=NC(=C(O)OC)N=2, 1.210, 1.229
COC(=O)c1ccc2nc(C(=O)OC)[nH]c2c1: COC(=O)C1=NC2=CC(C(=O)OC)C=CC2=N1, 1.831, 1.811
COC(=O)c1ccc2nc(C(C)(C)C)[nH]c2c1: COC(O)=c1ccc2c(c1)N=C(C(C)(C)C)N=2, 1.821, 1.808
COC(=O)c1ccc2nc(C(C)(C)C)[nH]c2c1: COC(=O)C1C=CC2=NC(C(C)(C)C)=NC2=C1, 1.555, 1.533
COC(=O)c1ccc2nc(C(C)(C)C)[nH]c2c1: COC(=O)c1ccc2[nH]c(C(C)(C)C)nc2c1, 0.010, 0.000